Bond dissociation enthalpies, computed (gas phase, 298.15 K, ±3 kJ/mol):

FC(F)C(NC1CNCNC1)c1cccc2ccccc12

bond	radicals formed	bond dissociation enthalpy (kJ/mol)
C-N	FC(F)[CH]c1cccc2ccccc12 + [NH]C1CNCNC1	290.1
C-C	F[CH]F + [CH](NC1CNCNC1)c1cccc2ccccc12	302.6
C-H	FC(F)[C](NC1CNCNC1)c1cccc2ccccc12 + [H]	327.7
C-N	[NH]C(c1cccc2ccccc12)C(F)F + [CH]1CNCNC1	351.6
C-H	FC(F)C(NC1CN[CH]NC1)c1cccc2ccccc12 + [H]	372.0
C-C	FC(F)[CH]NC1CNCNC1 + [c]1cccc2ccccc12	375.6
C-H	FC(F)C(NC1[CH]NCNC1)c1cccc2ccccc12 + [H]	383.7
C-H	FC(F)C(N[C]1CNCNC1)c1cccc2ccccc12 + [H]	387.3
N-H	FC(F)C([N]C1CNCNC1)c1cccc2ccccc12 + [H]	391.6
N-H	FC(F)C(NC1C[N]CNC1)c1cccc2ccccc12 + [H]	394.9
C-H	F[C](F)C(NC1CNCNC1)c1cccc2ccccc12 + [H]	420.8
C-H	FC(F)C(NC1CNCNC1)c1cc[c]c2ccccc12 + [H]	460.7
C-H	FC(F)C(NC1CNCNC1)c1cccc2ccc[c]c12 + [H]	464.4
C-H	FC(F)C(NC1CNCNC1)c1[c]ccc2ccccc12 + [H]	465.0
C-H	FC(F)C(NC1CNCNC1)c1cccc2c[c]ccc12 + [H]	466.1
C-H	FC(F)C(NC1CNCNC1)c1cccc2cc[c]cc12 + [H]	471.3
C-H	FC(F)C(NC1CNCNC1)c1c[c]cc2ccccc12 + [H]	471.8
C-H	FC(F)C(NC1CNCNC1)c1cccc2[c]cccc12 + [H]	472.5
C-F	[F] + F[CH]C(NC1CNCNC1)c1cccc2ccccc12	504.4

FC(F)C(c1ncc[nH]1)c1n[nH]nc1OC(F)(F)F

bond	radicals formed	bond dissociation enthalpy (kJ/mol)
C-C	F[CH]F + FC(F)(F)Oc1n[nH]nc1[CH]c1ncc[nH]1	302.1
C-O	[O]c1n[nH]nc1C(c1ncc[nH]1)C(F)F + F[C](F)F	327.4
C-H	FC(F)[C](c1ncc[nH]1)c1n[nH]nc1OC(F)(F)F + [H]	340.5
N-H	FC(F)C(C1=NC=C[N]1)c1n[nH]nc1OC(F)(F)F + [H]	408.0
C-C	FC(F)[CH]c1ncc[nH]1 + FC(F)(F)Oc1[c]n[nH]n1	424.1
C-C	FC(F)[CH]c1n[nH]nc1OC(F)(F)F + [c]1ncc[nH]1	426.1
N-H	FC(F)C(C1=N[N]N=C1OC(F)(F)F)c1ncc[nH]1 + [H]	433.2
C-H	F[C](F)C(c1ncc[nH]1)c1n[nH]nc1OC(F)(F)F + [H]	433.5
C-O	FC(F)C(c1[c]n[nH]n1)c1ncc[nH]1 + [O]C(F)(F)F	477.6
C-H	FC(F)C(c1n[c]c[nH]1)c1n[nH]nc1OC(F)(F)F + [H]	493.3
C-H	FC(F)C(c1nc[c][nH]1)c1n[nH]nc1OC(F)(F)F + [H]	504.0
C-F	[F] + F[CH]C(c1ncc[nH]1)c1n[nH]nc1OC(F)(F)F	510.8
C-F	F[C](F)Oc1n[nH]nc1C(c1ncc[nH]1)C(F)F + [F]	532.0

FC(F)C1(Cl)CC1

bond	radicals formed	bond dissociation enthalpy (kJ/mol)
C-Cl	FC(F)[C]1CC1 + [Cl]	381.6
C-C	F[CH]F + Cl[C]1CC1	418.4
C-H	F[C](F)C1(Cl)CC1 + [H]	423.2
C-H	FC(F)C1(Cl)[CH]C1 + [H]	457.2
C-F	[F] + F[CH]C1(Cl)CC1	498.5